Calculated positions (Å), relaxed molecules. Atoms in the order of the SMILES, hydrogens last

23
C9H12O2
C -1.875 1.979 0.689
C -2.590 1.038 1.300
C -2.380 -0.447 1.160
C -1.243 -0.833 0.289
C -1.163 -1.331 -0.971
C 0.232 -1.461 -1.266
C 0.898 -1.035 -0.162
C 2.341 -0.902 0.165
O 2.779 0.438 0.278
C 2.731 1.127 -0.952
O 0.008 -0.649 0.797
H -1.053 1.729 0.031
H -2.094 3.026 0.840
H -3.398 1.330 1.960
H -3.287 -0.901 0.755
H -2.237 -0.881 2.153
H -1.996 -1.572 -1.609
H 0.685 -1.822 -2.173
H 2.551 -1.359 1.131
H 2.913 -1.428 -0.606
H 1.709 1.207 -1.331
H 3.128 2.121 -0.773
H 3.343 0.623 -1.707

Bonds of each atom but hydrogen, with their lengths:
C1: C2 1.330, H12 1.082, H13 1.080
C2: C1 1.330, C3 1.506, H14 1.083
C3: C2 1.506, C4 1.483, H15 1.092, H16 1.093
C4: C3 1.483, C5 1.357, O11 1.363
C5: C4 1.357, C6 1.432, H17 1.077
C6: C5 1.432, C7 1.358, H18 1.076
C7: C6 1.358, C8 1.486, O11 1.364
C8: C7 1.486, O9 1.414, H19 1.089, H20 1.095
O9: C8 1.414, C10 1.411
C10: O9 1.411, H21 1.093, H22 1.085, H23 1.095
O11: C4 1.363, C7 1.364

Double bond: C1=C2
Aromatic bonds: C4:C5, C4:O11, C5:C6, C6:C7, C7:O11

SMILES: C=CCc1ccc(COC)o1


14
C5H4F2O3
O -1.082 1.897 1.170
C -0.715 1.085 1.983
C -0.433 -0.360 1.603
O -0.243 -1.172 2.475
C -0.433 -0.681 0.130
C 0.733 -0.002 -0.546
O 1.621 0.554 0.048
C 0.770 -0.073 -2.072
F -0.369 0.458 -2.572
F 0.814 -1.375 -2.445
H -0.585 1.310 3.052
H -0.352 -1.759 -0.009
H -1.356 -0.335 -0.339
H 1.630 0.454 -2.476

Bonds of each atom but hydrogen, with their lengths:
O1: C2 1.206
C2: O1 1.206, C3 1.521, H11 1.100
C3: C2 1.521, O4 1.207, C5 1.508
O4: C3 1.207
C5: C3 1.508, C6 1.509, H12 1.090, H13 1.092
C6: C5 1.509, O7 1.204, C8 1.528
O7: C6 1.204
C8: C6 1.528, F9 1.353, F10 1.355, H14 1.087
F9: C8 1.353
F10: C8 1.355

Double bonds: O1=C2, C3=O4, C6=O7

SMILES: O=CC(=O)CC(=O)C(F)F


27
C11H10F4O2
C 2.849 2.147 -1.863
C 2.461 1.125 -0.840
O 2.822 -0.022 -0.813
O 1.617 1.658 0.074
C 1.154 0.743 1.076
C 0.672 1.590 2.229
F 1.736 2.258 2.801
C 0.036 -0.119 0.553
C 0.012 -1.483 0.831
C -1.040 -2.273 0.389
C -2.071 -1.695 -0.343
C -3.231 -2.538 -0.784
F -3.807 -2.057 -1.891
F -4.184 -2.595 0.158
F -2.864 -3.798 -1.039
C -2.054 -0.335 -0.634
C -1.001 0.449 -0.185
H 3.200 3.051 -1.372
H 1.974 2.407 -2.455
H 3.620 1.738 -2.507
H 1.987 0.120 1.399
H 0.218 0.952 2.987
H -0.051 2.329 1.886
H 0.831 -1.931 1.378
H -1.052 -3.332 0.596
H -2.854 0.103 -1.212
H -0.975 1.504 -0.421

Bonds of each atom but hydrogen, with their lengths:
C1: C2 1.497, H18 1.087, H19 1.088, H20 1.085
C2: C1 1.497, O3 1.203, O4 1.353
O3: C2 1.203
O4: C2 1.353, C5 1.434
C5: O4 1.434, C6 1.510, C8 1.505, H21 1.089
C6: C5 1.510, F7 1.380, H22 1.090, H23 1.089
F7: C6 1.380
C8: C5 1.505, C9 1.392, C17 1.394
C9: C8 1.392, C10 1.388, H24 1.082
C10: C9 1.388, C11 1.390, H25 1.079
C11: C10 1.390, C12 1.500, C16 1.391
C12: C11 1.500, F13 1.337, F14 1.341, F15 1.337
F13: C12 1.337
F14: C12 1.341
F15: C12 1.337
C16: C11 1.391, C17 1.387, H26 1.080
C17: C8 1.394, C16 1.387, H27 1.081

Double bond: C2=O3
Aromatic bonds: C8:C9, C8:C17, C9:C10, C10:C11, C11:C16, C16:C17

SMILES: CC(=O)O[C@@H](CF)c1ccc(C(F)(F)F)cc1


11
C5H5N
C -0.213 0.490 2.346
C -0.331 -0.025 1.151
C -0.441 -0.535 -0.047
C -0.043 0.220 -1.292
C 0.974 -0.503 -2.061
N 1.769 -1.090 -2.661
H 0.693 0.352 2.919
H -1.017 1.059 2.789
H -0.832 -1.537 -0.173
H 0.348 1.201 -1.029
H -0.908 0.368 -1.940

Bonds of each atom but hydrogen, with their lengths:
C1: C2 1.307, H7 1.081, H8 1.080
C2: C1 1.307, C3 1.307
C3: C2 1.307, C4 1.509, H9 1.083
C4: C3 1.509, C5 1.466, H10 1.088, H11 1.091
C5: C4 1.466, N6 1.156
N6: C5 1.156

Double bonds: C1=C2, C2=C3
Triple bond: C5#N6

SMILES: C=C=CCC#N


23
C9H8ClN3O2
N -2.235 -1.562 2.541
C -1.336 -0.915 2.206
C -0.212 -0.047 1.780
N -0.301 1.285 2.352
C 1.110 -0.687 2.225
Cl 1.215 -0.836 3.994
C -0.168 0.030 0.257
C 0.478 1.109 -0.347
C 0.592 1.174 -1.729
C 0.056 0.146 -2.486
N 0.172 0.210 -3.950
O -0.292 -0.719 -4.594
O 0.727 1.187 -4.430
C -0.586 -0.940 -1.915
C -0.696 -0.991 -0.531
H -1.194 1.705 2.128
H -0.228 1.227 3.360
H 1.927 -0.051 1.897
H 1.209 -1.683 1.806
H 0.876 1.900 0.271
H 1.081 2.000 -2.219
H -0.992 -1.715 -2.545
H -1.211 -1.824 -0.071

Bonds of each atom but hydrogen, with their lengths:
N1: C2 1.157
C2: N1 1.157, C3 1.483
C3: C2 1.483, N4 1.452, C5 1.535, C7 1.526
N4: C3 1.452, H16 1.012, H17 1.012
C5: C3 1.535, Cl6 1.778, H18 1.086, H19 1.085
Cl6: C5 1.778
C7: C3 1.526, C8 1.395, C15 1.394
C8: C7 1.395, C9 1.388, H20 1.080
C9: C8 1.388, C10 1.385, H21 1.078
C10: C9 1.385, N11 1.470, C14 1.385
N11: C10 1.470, O12 1.222, O13 1.222
O12: N11 1.222
O13: N11 1.222
C14: C10 1.385, C15 1.389, H22 1.078
C15: C7 1.394, C14 1.389, H23 1.082

Double bond: N11=O12
Triple bond: N1#C2
Aromatic bonds: C7:C8, C7:C15, C8:C9, C9:C10, C10:C14, C14:C15

SMILES: N#C[C@@](N)(CCl)c1ccc([N+](=O)[O-])cc1


23
C7H13BO2
C -1.713 2.414 0.438
C -1.816 1.243 -0.540
C -0.462 0.798 -1.014
C 0.326 -0.141 -0.453
B 1.702 -0.438 -1.147
O 2.273 -1.673 -1.054
O 2.382 0.500 -1.877
C -0.115 -0.873 0.762
C 0.039 -2.374 0.889
C 0.878 -1.467 1.735
H -1.198 3.258 -0.020
H -1.147 2.123 1.324
H -2.699 2.751 0.755
H -2.344 0.417 -0.067
H -2.413 1.544 -1.400
H -0.101 1.313 -1.902
H 3.109 -1.702 -1.527
H 1.970 1.362 -1.843
H -1.005 -0.480 1.231
H 0.534 -2.888 0.082
H -0.772 -2.906 1.360
H 1.925 -1.396 1.485
H 0.646 -1.382 2.785

Bonds of each atom but hydrogen, with their lengths:
C1: C2 1.529, H11 1.090, H12 1.091, H13 1.089
C2: C1 1.529, C3 1.502, H14 1.088, H15 1.089
C3: C2 1.502, C4 1.348, H16 1.088
C4: C3 1.348, B5 1.569, C8 1.485
B5: C4 1.569, O6 1.364, O7 1.369
O6: B5 1.364, H17 0.961
O7: B5 1.369, H18 0.956
C8: C4 1.485, C9 1.514, C10 1.512, H19 1.080
C9: C8 1.514, C10 1.497, H20 1.077, H21 1.078
C10: C8 1.512, C9 1.497, H22 1.079, H23 1.079

Double bond: C3=C4

SMILES: CC/C=C(/B(O)O)C1CC1